**Bond strengths (computed, gas phase, 298.15 K, machine-learned potential, ±2 kJ/mol)**

O=C(O)c1cncc(Br)c1

| bond | radicals formed | bond dissociation enthalpy (kJ/mol) |
| --- | --- | --- |
| C-Br | O=C(O)c1c[c]cnc1 + bromine atom ([Br]) | 340.9 |
| C-C | O=[C]O + Brc1c[c]cnc1 | 442.4 |
| C-H | O=C(O)c1cn[c]c(Br)c1 + hydrogen atom ([H]) | 455.1 |
| C-H | O=C(O)c1[c]ncc(Br)c1 + hydrogen atom ([H]) | 456.7 |
| C-O | O=[C]c1cncc(Br)c1 + hydroxyl radical ([OH]) | 460.5 |
| O-H | [O]C(=O)c1cncc(Br)c1 + hydrogen atom ([H]) | 464.1 |
| C-H | O=C(O)c1[c]c(Br)cnc1 + hydrogen atom ([H]) | 480.7 |

ONC1CCOCCCC1C(F)(F)F

| bond | radicals formed | bond dissociation enthalpy (kJ/mol) |
| --- | --- | --- |
| N-O | hydroxyl radical ([OH]) + [NH]C1CCOCCCC1C(F)(F)F | 259.5 |
| C-N | [NH]O + FC(F)(F)C1[CH]CCOCCC1 | 278.9 |
| O-H | [O]NC1CCOCCCC1C(F)(F)F + hydrogen atom ([H]) | 315.0 |
| N-H | O[N]C1CCOCCCC1C(F)(F)F + hydrogen atom ([H]) | 339.7 |
| C-H | ON[C]1CCOCCCC1C(F)(F)F + hydrogen atom ([H]) | 377.8 |
| C-H | ONC1C[CH]OCCCC1C(F)(F)F + hydrogen atom ([H]) | 394.8 |
| C-H | ONC1CCOCCC[C]1C(F)(F)F + hydrogen atom ([H]) | 395.6 |
| C-C | ONC1[CH]CCCOCC1 + F[C](F)F | 400.3 |
| C-H | ONC1CCO[CH]CCC1C(F)(F)F + hydrogen atom ([H]) | 401.1 |
| C-H | ONC1CCOCC[CH]C1C(F)(F)F + hydrogen atom ([H]) | 403.5 |
| C-H | ONC1[CH]COCCCC1C(F)(F)F + hydrogen atom ([H]) | 411.0 |
| C-H | ONC1CCOC[CH]CC1C(F)(F)F + hydrogen atom ([H]) | 411.3 |
| C-F | ONC1CCOCCCC1[C](F)F + fluorine atom ([F]) | 529.6 |